Computed deprotonation enthalpies (gas phase, 298.15 K, ±0.5 kcal/mol):

C=CC(SC#N)C(N)=O

{"ion_formed": "C=C[C-](SC#N)C(N)=O", "atom": "C", "deprotonation_enthalpy_kcal_per_mol": 335.1}
{"ion_formed": "C=CC(SC#N)C([NH-])=O", "atom": "N", "deprotonation_enthalpy_kcal_per_mol": 341.0}

C=CC(SC#N)S(C)=O

{"ion_formed": "C=C[C-](SC#N)S(C)=O", "atom": "C", "deprotonation_enthalpy_kcal_per_mol": 336.3}
{"ion_formed": "C=CC(SC#N)S([CH2-])=O", "atom": "C", "deprotonation_enthalpy_kcal_per_mol": 356.5}